Calculated enthalpies of homolysis (isolated molecules, 298.15 K, from a machine-learned potential, ±2 kJ/mol)

**Fc1ccncc1Cc1ccccc1**

| bond | radicals formed | enthalpy of homolysis (kJ/mol) |
| --- | --- | --- |
| C-F | [F] (fluorine atom) + [c]1ccncc1Cc1ccccc1 | 530 |
| C-H | Fc1[c]cncc1Cc1ccccc1 + [H] (hydrogen atom) | 483 |
| C-H | Fc1ccncc1Cc1cc[c]cc1 + [H] (hydrogen atom) | 473 |
| C-H | Fc1ccncc1Cc1[c]cccc1 + [H] (hydrogen atom) | 471 |
| C-H | Fc1ccncc1Cc1c[c]ccc1 + [H] (hydrogen atom) | 471 |
| C-H | Fc1c[c]ncc1Cc1ccccc1 + [H] (hydrogen atom) | 451 |
| C-H | Fc1ccn[c]c1Cc1ccccc1 + [H] (hydrogen atom) | 450 |
| C-C | Fc1[c]cncc1 + [CH2]c1ccccc1 (benzyl radical) | 393 |
| C-C | [CH2]c1cnccc1F + [c]1ccccc1 (phenyl radical) | 381 |
| C-H | Fc1ccncc1[CH]c1ccccc1 + [H] (hydrogen atom) | 350 |

**Fc1cnccc1Br**

| bond | radicals formed | enthalpy of homolysis (kJ/mol) |
| --- | --- | --- |
| C-F | [F] (fluorine atom) + Brc1[c]cncc1 | 521 |
| C-H | Fc1cnc[c]c1Br + [H] (hydrogen atom) | 478 |
| C-H | Fc1cn[c]cc1Br + [H] (hydrogen atom) | 454 |
| C-H | Fc1[c]nccc1Br + [H] (hydrogen atom) | 453 |
| C-Br | Fc1[c]ccnc1 + [Br] (bromine atom) | 341 |

**Fc1cnccc1C1CC1**

| bond | radicals formed | enthalpy of homolysis (kJ/mol) |
| --- | --- | --- |
| C-F | [F] (fluorine atom) + [c]1cnccc1C1CC1 | 522 |
| C-C | Fc1[c]ccnc1 + [CH]1CC1 | 483 |
| C-H | Fc1cnc[c]c1C1CC1 + [H] (hydrogen atom) | 471 |
| C-H | Fc1cnccc1C1[CH]C1 + [H] (hydrogen atom) | 455 |
| C-H | Fc1cn[c]cc1C1CC1 + [H] (hydrogen atom) | 454 |
| C-H | Fc1[c]nccc1C1CC1 + [H] (hydrogen atom) | 452 |
| C-H | Fc1cnccc1[C]1CC1 + [H] (hydrogen atom) | 414 |

**Fc1cnccc1S**

| bond | radicals formed | enthalpy of homolysis (kJ/mol) |
| --- | --- | --- |
| C-F | [F] (fluorine atom) + Sc1[c]cncc1 | 525 |
| C-H | Fc1cnc[c]c1S + [H] (hydrogen atom) | 476 |
| C-H | Fc1cn[c]cc1S + [H] (hydrogen atom) | 454 |
| C-H | Fc1[c]nccc1S + [H] (hydrogen atom) | 452 |
| C-S | Fc1[c]ccnc1 + [SH] (sulfanyl radical) | 377 |
| S-H | Fc1cnccc1[S] + [H] (hydrogen atom) | 357 |

**N#Cc1ccncc1-c1ccccc1**

| bond | radicals formed | enthalpy of homolysis (kJ/mol) |
| --- | --- | --- |
| C-C | [C]#N + [c]1ccncc1-c1ccccc1 | 546 |
| C-C | N#Cc1[c]cncc1 + [c]1ccccc1 (phenyl radical) | 502 |
| C-H | N#Cc1[c]cncc1-c1ccccc1 + [H] (hydrogen atom) | 480 |
| C-H | N#Cc1ccncc1-c1cc[c]cc1 + [H] (hydrogen atom) | 473 |
| C-H | N#Cc1ccncc1-c1c[c]ccc1 + [H] (hydrogen atom) | 473 |
| C-H | N#Cc1ccncc1-c1[c]cccc1 + [H] (hydrogen atom) | 473 |
| C-H | N#Cc1c[c]ncc1-c1ccccc1 + [H] (hydrogen atom) | 454 |
| C-H | N#Cc1ccn[c]c1-c1ccccc1 + [H] (hydrogen atom) | 450 |

**N#Cc1ccncc1Br**

| bond | radicals formed | enthalpy of homolysis (kJ/mol) |
| --- | --- | --- |
| C-C | [C]#N + Brc1[c]ccnc1 | 546 |
| C-H | N#Cc1[c]cncc1Br + [H] (hydrogen atom) | 480 |
| C-H | N#Cc1ccn[c]c1Br + [H] (hydrogen atom) | 456 |
| C-H | N#Cc1c[c]ncc1Br + [H] (hydrogen atom) | 456 |
| C-Br | N#Cc1[c]cncc1 + [Br] (bromine atom) | 342 |